**Geometry and vibrations (calculated, gas phase, Å, at the energy minimum)**

C=C/C=C(/CO)C(=O)[S@](C)=O, C7H10O3S

21
C7H10O3S
C 1.5797 0.5503 -3.5927
C 1.3417 0.4760 -2.2757
C 0.0150 0.1809 -1.7736
C -0.3966 0.0576 -0.4917
C -1.8521 -0.1833 -0.1729
O -2.0171 -1.1146 0.8775
C 0.5717 0.1537 0.6177
O 1.7516 -0.0926 0.5650
S 0.0598 0.8518 2.2789
C 0.5340 -0.6343 3.1760
O -1.4161 0.9972 2.4376
H 0.7922 0.3810 -4.3153
H 2.5652 0.7743 -3.9723
H 2.1420 0.6293 -1.5679
H -0.7535 0.0786 -2.5355
H -2.3303 -0.5873 -1.0648
H -2.3435 0.7577 0.0797
H -2.0989 -0.5718 1.6761
H 0.3794 -0.4122 4.2284
H 1.5811 -0.8393 2.9728
H -0.1050 -1.4531 2.8528

Harmonic vibrations (cm^-1): 30, 68, 112, 134, 164, 185, 212, 230, 242, 253, 297, 344, 347, 370, 419, 474, 561, 612, 685, 690, 698, 743, 918, 943, 950, 964, 978, 985, 1018, 1029, 1090, 1101, 1158, 1244, 1257, 1323, 1328, 1359, 1406, 1453, 1460, 1466, 1474, 1494, 1621, 1669, 1732, 3044, 3054, 3095, 3128, 3148, 3163, 3177, 3216, 3249, 3654
Zero-point energy: 4.415 eV
Entropy at 298.15 K (vibrations below 60 cm^-1 counted as 60): 456.4 J/(mol K)
Rotational constants (GHz): 1.657, 0.616, 0.508

C=C/C=C(\CO)C(=O)[S@](C)=O, C7H10O3S

21
C7H10O3S
C -0.7700 1.9100 -3.2090
C -0.1109 1.6676 -2.0673
C -0.1410 0.3654 -1.4375
C 0.5188 0.0372 -0.3054
C 1.4166 0.9989 0.4380
O 0.7119 1.9640 1.1826
C 0.2823 -1.3247 0.2062
O -0.0128 -2.2957 -0.4428
S 0.4850 -1.5411 2.0556
C -0.9398 -2.6170 2.2192
O 0.1352 -0.2575 2.7310
H -0.7503 2.8836 -3.6751
H -1.3444 1.1328 -3.6953
H 0.4435 2.4591 -1.5814
H -0.7616 -0.3926 -1.9036
H 2.1113 0.4418 1.0739
H 2.0198 1.5393 -0.2894
H 0.3158 1.4754 1.9179
H -0.8048 -3.4751 1.5672
H -1.8298 -2.0517 1.9531
H -0.9749 -2.9197 3.2619

Harmonic vibrations (cm^-1): 31, 38, 105, 117, 159, 177, 192, 220, 249, 272, 286, 334, 361, 371, 393, 465, 573, 603, 670, 700, 703, 764, 891, 944, 959, 960, 972, 982, 1014, 1023, 1079, 1088, 1164, 1221, 1273, 1326, 1330, 1353, 1399, 1453, 1455, 1460, 1470, 1521, 1624, 1668, 1743, 3021, 3057, 3099, 3150, 3157, 3166, 3178, 3192, 3248, 3704
Zero-point energy: 4.409 eV
Entropy at 298.15 K (vibrations below 60 cm^-1 counted as 60): 461.2 J/(mol K)
Rotational constants (GHz): 1.616, 0.608, 0.483

C=C/C=C(/CO)C(=O)SC, C7H10O2S

20
C7H10O2S
C 1.0191 -0.9963 3.3310
C 0.5975 -0.4023 2.2065
C 0.4831 -1.1437 0.9640
C 0.0850 -0.6911 -0.2431
C 0.0452 -1.6197 -1.4228
O -1.2812 -1.8391 -1.8808
C -0.3362 0.7252 -0.4449
O -0.8569 1.4120 0.4068
S 0.0331 1.3656 -2.0571
C -0.5645 3.0408 -1.8071
H 1.2788 -2.0469 3.3466
H 1.1085 -0.4474 4.2562
H 0.3250 0.6422 2.2053
H 0.7874 -2.1856 1.0171
H 0.5805 -1.2050 -2.2759
H 0.5300 -2.5608 -1.1513
H -1.7973 -2.1585 -1.1372
H -0.3992 3.5671 -2.7432
H -0.0151 3.5200 -1.0032
H -1.6228 3.0234 -1.5669

Harmonic vibrations (cm^-1): 31, 78, 81, 116, 124, 150, 174, 216, 271, 275, 311, 343, 401, 485, 508, 554, 641, 691, 747, 757, 924, 940, 947, 971, 981, 1001, 1022, 1032, 1080, 1159, 1202, 1253, 1319, 1352, 1356, 1380, 1419, 1460, 1467, 1478, 1514, 1632, 1681, 1711, 3031, 3065, 3100, 3128, 3147, 3166, 3167, 3215, 3247, 3829
Zero-point energy: 4.298 eV
Entropy at 298.15 K (vibrations below 60 cm^-1 counted as 60): 452.5 J/(mol K)
Rotational constants (GHz): 1.502, 0.768, 0.556

C=C/C=C(/CO)C(=O)[Si](C)(C)C, C9H16O2Si

28
C9H16O2Si
C 2.1785 -2.6151 -1.1059
C 1.1899 -1.7452 -0.8621
C 0.0041 -2.1021 -0.1068
C -1.0346 -1.2985 0.1933
C -2.2838 -1.8484 0.8351
O -3.3486 -1.9438 -0.0929
C -1.1047 0.1514 -0.1461
O -2.1930 0.6069 -0.5062
Si 0.2608 1.4954 0.1249
C -0.6600 2.8864 0.9504
C 1.6394 0.9025 1.2333
C 0.8754 2.0503 -1.5478
H 2.1325 -3.6295 -0.7327
H 3.0458 -2.3342 -1.6843
H 1.2566 -0.7462 -1.2721
H -0.0658 -3.1450 0.1879
H -2.5726 -1.2193 1.6836
H -2.0950 -2.8542 1.2056
H -3.4467 -1.0600 -0.4661
H -1.0391 2.5846 1.9274
H -0.0054 3.7472 1.0951
H -1.5087 3.1931 0.3406
H 2.2740 1.7485 1.5049
H 1.2368 0.4836 2.1566
H 2.2688 0.1453 0.7695
H 0.0298 2.3201 -2.1814
H 1.4598 1.2921 -2.0682
H 1.5056 2.9342 -1.4354

Harmonic vibrations (cm^-1): 38, 41, 78, 97, 116, 126, 137, 150, 158, 170, 189, 197, 211, 228, 258, 275, 297, 370, 400, 441, 535, 558, 631, 644, 674, 688, 703, 712, 734, 777, 786, 862, 869, 871, 918, 937, 942, 990, 1016, 1026, 1073, 1160, 1212, 1251, 1289, 1293, 1300, 1326, 1370, 1377, 1442, 1455, 1459, 1460, 1460, 1468, 1469, 1477, 1510, 1620, 1634, 1687, 3005, 3031, 3031, 3033, 3101, 3107, 3112, 3114, 3122, 3130, 3132, 3138, 3149, 3188, 3246, 3759
Zero-point energy: 6.264 eV
Entropy at 298.15 K (vibrations below 60 cm^-1 counted as 60): 533.3 J/(mol K)
Rotational constants (GHz): 0.854, 0.663, 0.448

C=C/C=C(/COC)C(=O)C(=C)C, C10H14O2

26
C10H14O2
C -1.1834 -1.0745 -3.5054
C -0.5445 -0.5291 -2.4630
C -0.3581 -1.2344 -1.2060
C 0.2723 -0.7620 -0.1191
C 0.4912 -1.6035 1.0959
O -0.1381 -0.9647 2.1898
C 0.1742 -1.6045 3.4067
C 0.9290 0.5870 -0.0553
O 2.1356 0.6434 0.1064
C 0.1227 1.8323 -0.1398
C -1.2092 1.7830 -0.0201
C 0.8995 3.1048 -0.2747
H -1.5927 -2.0744 -3.4473
H -1.3088 -0.5369 -4.4329
H -0.1436 0.4727 -2.5482
H -0.7415 -2.2496 -1.1687
H 1.5673 -1.6904 1.2875
H 0.0795 -2.6078 0.9460
H -0.1703 -2.6432 3.4066
H -0.3328 -1.0599 4.1975
H 1.2523 -1.5917 3.5907
H -1.7270 0.8434 0.1048
H -1.7993 2.6892 -0.0254
H 1.5840 3.2212 0.5640
H 0.2299 3.9607 -0.3140
H 1.5120 3.0888 -1.1760

Harmonic vibrations (cm^-1): 42, 44, 59, 78, 93, 118, 165, 170, 206, 220, 259, 287, 319, 336, 347, 369, 427, 551, 579, 602, 671, 684, 736, 843, 905, 926, 935, 953, 962, 993, 1010, 1017, 1046, 1072, 1073, 1153, 1174, 1186, 1227, 1244, 1260, 1325, 1334, 1397, 1406, 1418, 1447, 1462, 1478, 1480, 1497, 1500, 1506, 1520, 1644, 1680, 1699, 1708, 2987, 2997, 3032, 3046, 3054, 3114, 3138, 3138, 3144, 3149, 3151, 3178, 3246, 3247
Zero-point energy: 5.918 eV
Entropy at 298.15 K (vibrations below 60 cm^-1 counted as 60): 495.4 J/(mol K)
Rotational constants (GHz): 0.985, 0.713, 0.509